Calculated enthalpies of isomers of C7H14O2 (isolated molecules, 298.15 K, ±0.008 eV)

isomer: ΔH relative to the lowest isomer listed (eV)
- CC[C@@H]1CO[C@H](CO)C1: 0.002
- CC[C@@H]1CO[C@@H](CO)C1: 0.000